**Bond dissociation enthalpy by substituent, calculated (isolated molecules, 298.15 K, ±0.03 eV)**

substituent: molecule; product; bond dissociation enthalpy (eV)
- benzyl: CN(C)COc1cccc(Cc2ccccc2)c1; CN(C)COc1[c]ccc(Cc2ccccc2)c1 + [H]; 4.892
- acetyl: CC(=O)c1cccc(OCN(C)C)c1; CC(=O)c1cc[c]c(OCN(C)C)c1 + [H]; 4.906
- amino: CN(C)COc1cccc(N)c1; CN(C)COc1[c]ccc(N)c1 + [H]; 4.912
- nitro: CN(C)COc1cccc([N+](=O)[O-])c1; CN(C)COc1[c]ccc([N+](=O)[O-])c1 + [H]; 4.913
- dimethylamino: CN(C)COc1cccc(N(C)C)c1; CN(C)COc1[c]ccc(N(C)C)c1 + [H]; 4.916